## Computed bond lengths and angles of CN(c1cccnn1)[C@H]1SCCC[C@@H]2CC[C@]21NN (gas phase, atoms numbered as in the SMILES, hydrogens last)

| bond | length (Å) |
| --- | --- |
| C1-N2 | 1.452 |
| N2-C3 | 1.371 |
| C3:C4 | 1.414 |
| C4:C5 | 1.369 |
| C5:C6 | 1.398 |
| C6:N7 | 1.323 |
| N7:N8 | 1.332 |
| N2-C9 | 1.457 |
| C9-S10 | 1.837 |
| S10-C11 | 1.815 |
| C11-C12 | 1.526 |
| C12-C13 | 1.525 |
| C13-C14 | 1.512 |
| C14-C15 | 1.542 |
| C15-C16 | 1.544 |
| C16-C17 | 1.548 |
| C17-N18 | 1.462 |
| N18-N19 | 1.432 |
| N8:C3 | 1.341 |
| C17-C9 | 1.546 |
| C17-C14 | 1.554 |
| C1-H20 | 1.091 |
| C1-H21 | 1.084 |
| C1-H22 | 1.094 |
| C4-H23 | 1.078 |
| C5-H24 | 1.080 |
| C6-H25 | 1.080 |
| C9-H26 | 1.085 |
| C11-H27 | 1.090 |
| C11-H28 | 1.091 |
| C12-H29 | 1.092 |
| C12-H30 | 1.093 |
| C13-H31 | 1.092 |
| C13-H32 | 1.093 |
| C14-H33 | 1.094 |
| C15-H34 | 1.087 |
| C15-H35 | 1.088 |
| C16-H36 | 1.088 |
| C16-H37 | 1.087 |
| N18-H38 | 1.010 |
| N19-H39 | 1.010 |
| N19-H40 | 1.018 |

| angle | value (degrees) |
| --- | --- |
| C1-N2-C3 | 118.2 |
| C1-N2-C9 | 121.1 |
| C3-N2-C9 | 118.3 |
| N2-C3-C4 | 121.3 |
| N2-C3-N8 | 117.3 |
| C4-C3-N8 | 121.4 |
| C3-C4-C5 | 117.2 |
| C4-C5-C6 | 118.2 |
| C5-C6-N7 | 122.6 |
| C6-N7-N8 | 119.9 |
| N7-N8-C3 | 120.7 |
| N2-C9-S10 | 105.9 |
| N2-C9-C17 | 115.5 |
| S10-C9-C17 | 115.0 |